**Computed heats of reaction (gas phase, 298.15 K, ±0.7 kcal/mol)**

| reaction | reaction enthalpy (kcal/mol) |
| --- | --- |
| COC(CF)(CCF)OC + ClCl (chlorine) ⇌ COC(CF)(CCF)OCCl + Cl (hydrogen chloride) | -30.2 |
| COC(CF)(CCF)OC + C (methane) ⇌ CCF + COC(CCF)OC | 2.7 |
| C[Si](C)(C)c1ccc([N+](=O)[O-])o1 + ClCl (chlorine) ⇌ C[Si](C)(C)c1cc(Cl)c([N+](=O)[O-])o1 + Cl (hydrogen chloride) | -23.3 |
| C[Si](C)(C)c1ccc([N+](=O)[O-])o1 + O[N+](=O)[O-] (nitric acid) ⇌ C[Si](C)(C)c1oc([N+](=O)[O-])cc1[N+](=O)[O-] + O (water) | -26.3 |